Computed reaction enthalpies from bond strengths (isolated molecules, 298.15 K, bond dissociation enthalpies in kcal/mol, ±0.5 kcal/mol)

CC1CC(=O)N(C(F)(F)F)C1 + CCl → CC(F)(F)F + CC1CC(=O)N(Cl)C1: ΔH 18.4 kcal/mol
  broken: C-N in CC1CC(=O)N(C(F)(F)F)C1 101.7, C-Cl in CCl 83.6
  formed: C-C in CC(F)(F)F 102.9, N-Cl in CC1CC(=O)N(Cl)C1 64.0

CC1CC(=O)N(CN)C1 + F → NCF + CC1CNC(=O)C1: ΔH 5.2 kcal/mol
  broken: C-N in CC1CC(=O)N(CN)C1 90.5, F-H in F 136.3
  formed: C-F in NCF 113.6, N-H in CC1CNC(=O)C1 108.0

CC1CC(=O)N([N+](=O)[O-])C1 + N → NCC1CC(=O)N([N+](=O)[O-])C1 + [H][H]: ΔH 18.8 kcal/mol
  broken: C-H in CC1CC(=O)N([N+](=O)[O-])C1 102.2, N-H in N 107.2
  formed: C-N in NCC1CC(=O)N([N+](=O)[O-])C1 86.5, H-H in [H][H] 104.1

CC1CNC(=O)C1 + OO → O=C1CC(CO)CN1 + O: ΔH -61.5 kcal/mol
  broken: C-H in CC1CNC(=O)C1 101.7, O-O in OO 50.1
  formed: C-O in O=C1CC(CO)CN1 94.7, H-O in O 118.6